Distorted molecules: computed positions (Å) and forces (kJ/mol/Å, ±0.9); atoms in the order of the SMILES, hydrogens last

O=C(O)[C@H](O)[C@@H](O)Cc1ccccc1

Energy above the relaxed shape: 42.9 kJ/mol

atom x y z Fx Fy Fz
O1 2.440 3.027 1.234 0.7 0.4 -0.2
C2 1.837 2.408 0.395 -1.7 0.3 1.4
O3 1.748 2.777 -0.886 -1.0 -2.4 0.2
C4 1.075 1.139 0.697 2.7 0.7 -0.6
O5 1.254 0.812 2.055 -0.3 0.9 0.4
C6 1.583 -0.014 -0.165 -15.9 -3.7 -1.8
O7 2.971 -0.183 0.045 -0.1 -1.8 0.2
C8 0.820 -1.307 0.122 -106.2 22.9 59.2
C9 -0.719 -1.179 -0.108 549.1 -137.6 -605.5
C10 -1.576 -0.959 0.823 -293.6 82.1 382.5
C11 -2.929 -0.823 0.527 -84.1 5.6 -34.9
C12 -3.369 -0.921 -0.789 -9.5 10.0 66.6
C13 -2.449 -1.156 -1.806 63.9 -12.5 -34.7
C14 -1.099 -1.293 -1.506 -94.5 28.6 142.4
H15 2.268 3.584 -0.983 1.0 2.3 0.0
H16 0.018 1.318 0.478 0.2 0.9 -0.4
H17 1.716 1.560 2.455 0.0 -0.3 -0.5
H18 1.463 0.259 -1.213 0.5 2.0 -0.8
H19 3.091 -0.315 0.991 -0.5 -0.7 -1.0
H20 1.281 -2.091 -0.478 -26.9 -0.7 -5.5
H21 0.963 -1.564 1.173 18.6 -1.4 4.2
H22 -1.233 -0.876 1.846 -10.0 2.4 7.8
H23 -3.638 -0.643 1.323 -1.0 0.2 -3.2
H24 -4.419 -0.818 -1.019 -1.1 0.3 1.0
H25 -2.784 -1.238 -2.830 -3.1 0.1 -2.4
H26 -0.389 -1.484 -2.301 13.2 1.5 25.8

COC(=O)CC(=O)/C=C(/O)c1ccc(F)cc1

Energy above the relaxed shape: 141.9 kJ/mol

atom x y z Fx Fy Fz
C1 2.408 0.940 4.071 -141.7 -2.5 264.0
O2 2.600 -0.067 3.184 59.6 -142.3 -200.5
C3 1.763 -0.102 2.154 -124.3 -215.9 -71.9
O4 0.791 0.597 2.023 38.9 59.5 13.5
C5 2.015 -1.342 1.227 213.4 19.3 44.9
C6 1.091 -1.269 0.015 70.9 43.2 216.4
O7 0.122 -1.967 0.077 -165.3 -106.8 -73.1
C8 1.392 -0.261 -0.964 161.5 -77.4 12.1
C9 0.505 0.198 -1.835 125.0 133.5 -51.9
O10 1.057 0.984 -2.820 -394.8 163.5 -163.4
C11 -0.930 0.117 -1.755 -40.8 -7.3 -91.4
C12 -1.646 -0.136 -2.920 -184.6 21.9 216.3
C13 -3.063 -0.188 -2.801 148.9 -88.5 -487.5
C14 -3.696 0.061 -1.679 94.5 31.5 291.9
F15 -4.997 -0.049 -1.670 -147.1 13.9 47.4
C16 -2.956 0.346 -0.494 -205.1 6.0 -11.6
C17 -1.597 0.380 -0.554 -35.9 -14.3 -57.8
H18 1.497 0.808 4.659 -26.7 -17.8 -25.6
H19 3.171 0.827 4.786 117.0 36.1 62.4
H20 2.328 1.890 3.661 28.3 160.8 -95.1
H21 1.837 -2.352 1.818 58.2 214.6 -118.9
H22 3.112 -1.175 0.859 -158.3 -84.6 83.6
H23 2.460 -0.004 -1.067 -75.5 8.7 -6.6
H24 0.201 1.494 -3.259 321.9 -172.3 142.9
H25 -1.201 -0.359 -3.837 70.8 -25.9 -111.4
H26 -3.646 -0.455 -3.734 58.4 36.6 126.5
H27 -3.527 0.541 0.428 51.6 -8.6 -48.2
H28 -1.064 0.626 0.315 81.2 15.1 92.7

O=c1cc([N+](=O)[O-])oc2ccccc12

Energy above the relaxed shape: 106.4 kJ/mol

atom x y z Fx Fy Fz
O1 -2.639 1.406 0.402 278.9 -180.6 -34.0
C2 -1.666 0.683 0.050 -305.4 40.3 -229.8
C3 -1.784 -0.160 -1.257 -238.2 272.6 164.3
C4 -0.740 -0.782 -1.690 200.1 -235.0 -101.0
N5 -0.815 -1.704 -2.952 497.3 168.7 399.6
O6 -1.815 -1.666 -3.497 -526.3 -25.6 -317.6
O7 0.201 -2.300 -3.232 33.2 -46.0 -14.7
O8 0.448 -0.887 -1.083 -19.6 -33.3 -52.2
C9 0.600 -0.207 0.079 268.8 -101.3 -5.0
C10 1.913 -0.359 0.682 -226.4 -138.5 -366.6
C11 2.175 0.285 1.783 -172.3 235.9 303.4
C12 1.143 1.108 2.398 39.0 83.4 24.9
C13 -0.087 1.276 1.787 82.0 -19.9 172.2
C14 -0.349 0.558 0.638 -175.0 83.6 7.1
H15 -2.680 -0.064 -1.888 44.5 -26.4 63.5
H16 2.581 -1.007 0.148 33.0 -12.0 4.6
H17 3.074 0.168 2.295 136.4 -6.2 60.3
H18 1.356 1.699 3.318 -3.6 -76.4 -76.1
H19 -0.941 1.797 2.221 53.3 16.9 -2.8

COC(CC(=O)O)(OC)[S@](C)=O

Energy above the relaxed shape: 42.1 kJ/mol

atom x y z Fx Fy Fz
C1 0.590 -1.050 1.906 11.3 59.3 220.4
O2 -0.191 0.025 1.415 -44.6 25.6 -97.0
C3 -0.033 0.268 0.021 21.1 -67.6 108.2
C4 -0.443 -0.884 -0.893 -36.7 140.4 -179.6
C5 0.686 -1.747 -1.357 45.3 -115.5 153.7
O6 1.184 -2.650 -0.689 -52.4 109.4 -93.9
O7 1.068 -1.448 -2.580 208.6 -117.0 -93.1
O8 1.273 0.602 -0.291 -41.1 -128.4 -103.5
C9 1.853 1.658 0.369 49.6 171.1 135.8
S10 -1.138 1.717 -0.257 -4.8 78.6 -21.6
C11 -2.698 0.968 0.235 -2.7 194.4 154.6
O12 -1.172 1.941 -1.731 -9.3 -25.2 42.2
H13 0.297 -1.999 1.505 -10.9 -41.4 -29.1
H14 1.640 -0.848 1.714 12.4 -24.3 -4.5
H15 0.425 -1.042 3.042 22.1 -6.7 -161.1
H16 -1.147 -1.511 -0.414 -73.4 -47.0 60.1
H17 -0.928 -0.395 -1.819 67.3 -70.1 126.0
H18 1.873 -2.048 -2.746 -157.6 115.5 16.6
H19 1.452 2.617 0.014 20.5 -11.1 -9.4
H20 1.649 1.642 1.462 22.3 -19.8 -53.7
H21 2.942 1.635 0.197 -58.2 -12.5 0.5
H22 -3.457 1.789 0.107 72.0 -89.1 11.5
H23 -2.894 0.166 -0.397 -50.4 -137.6 -101.2
H24 -2.617 0.671 1.306 -10.3 18.9 -81.6

C=C[C@H](CC#N)C[C@H](C=C)C1CC1

Energy above the relaxed shape: 580.3 kJ/mol

atom x y z Fx Fy Fz
C1 1.914 -2.462 0.106 106.9 268.6 736.2
C2 1.922 -1.149 0.856 -165.1 -531.0 -768.8
C3 1.553 0.089 0.030 406.0 -320.9 -93.3
C4 2.807 0.948 0.331 -235.5 -16.8 181.6
C5 2.789 2.060 -0.451 -27.3 416.3 -310.6
N6 2.629 3.020 -1.087 20.4 -47.3 21.9
C7 0.220 0.634 0.264 308.7 217.3 450.1
C8 -0.871 -0.046 -0.245 -307.3 -345.4 -267.9
C9 -1.035 -0.059 -1.875 20.4 -114.4 821.4
C10 -0.338 0.714 -2.544 -580.3 -357.3 -1090.5
C11 -2.123 0.365 0.424 -261.6 -27.9 170.9
C12 -2.552 -0.239 1.878 215.4 147.7 135.7
C13 -3.241 -0.617 0.705 -503.2 101.3 -353.5
H14 2.116 -3.416 0.781 -50.6 196.0 -169.5
H15 1.973 -2.527 -0.907 -4.5 -11.7 -261.1
H16 1.815 -1.300 1.838 -15.7 27.5 373.0
H17 1.754 -0.239 -1.067 -77.5 49.9 154.9
H18 3.690 0.432 0.177 154.1 -129.8 7.4
H19 2.732 1.397 1.314 25.4 -60.1 79.4
H20 0.295 1.606 -0.085 -36.5 233.3 -51.2
H21 0.133 0.706 1.449 -3.4 8.3 -211.3
H22 -0.743 -1.086 0.076 -9.0 -36.1 -34.7
H23 -1.751 -0.687 -2.114 -314.1 -269.5 -172.6
H24 0.166 1.363 -2.218 738.6 849.0 442.3
H25 -0.738 0.910 -3.648 144.2 -63.7 194.2
H26 -2.547 1.346 0.262 46.4 26.0 -2.7
H27 -3.017 0.487 2.628 87.6 -125.9 -109.3
H28 -1.780 -0.983 2.223 -99.1 94.6 8.5
H29 -4.485 -0.269 0.415 372.0 -63.9 121.2
H30 -3.178 -1.570 0.259 44.7 -113.8 -1.8

CC#C[C@H](O)/C=C/C(=O)[S@](C)=O

Energy above the relaxed shape: 49.4 kJ/mol

atom x y z Fx Fy Fz
C1 2.188 -2.640 -1.807 0.8 -1.7 -1.4
C2 2.004 -1.904 -0.562 -1.2 0.9 3.6
C3 1.856 -1.293 0.467 2.4 -3.2 -3.0
C4 1.623 -0.546 1.704 -3.7 -1.8 -4.4
O5 1.217 -1.390 2.777 2.3 3.9 -0.5
C6 0.621 0.566 1.538 4.4 4.9 25.5
C7 0.004 0.877 0.394 93.6 -132.8 -81.4
C8 -0.948 1.895 0.275 -272.6 484.7 498.9
O9 -1.320 2.678 1.278 136.4 -298.2 -399.1
S10 -1.733 2.270 -1.307 25.8 -48.6 -13.3
C11 -3.396 1.881 -0.732 -1.6 -0.7 7.8
O12 -1.302 1.182 -2.218 -12.3 10.0 -29.1
H13 1.874 -2.036 -2.656 -0.6 0.5 -0.1
H14 1.597 -3.554 -1.802 0.6 1.3 0.6
H15 3.234 -2.909 -1.944 -0.5 0.2 0.2
H16 2.563 -0.106 2.042 0.0 1.6 0.1
H17 0.494 -1.935 2.455 -2.2 -1.2 -0.7
H18 0.395 1.120 2.442 -2.1 0.5 -2.3
H19 0.187 0.345 -0.529 22.3 -23.0 2.6
H20 -3.638 2.548 0.092 2.6 0.0 0.8
H21 -3.424 0.838 -0.425 1.8 0.9 -0.5
H22 -4.063 2.046 -1.573 3.7 2.1 -4.0